Conformers (computed, gas phase, atoms numbered as in the SMILES, hydrogens last, from a machine-learned potential, ±0.1 kcal/mol)

**C1CC[C@]23CCCC[C@H]2COCCC[C@@H]3C1**

| conformer | shape | relative energy (kcal/mol) |
| --- | --- | --- |
| 1 | C5 on C4 axial; C9 on C4 equatorial; C14 on C15 axial; C3 on C4 axial; C15 on C4 equatorial; C10 on C9 axial | 0.00 |
| 2 | C5 on C4 equatorial; C9 on C4 axial; C14 on C15 equatorial; C3 on C4 axial; C15 on C4 equatorial; C10 on C9 axial | 2.12 |
| 3 | differs in other angles | 6.07 |

**C1CC[C@]23CCCC[C@@H]2COCCC[C@H]3C1**

| conformer | shape | relative energy (kcal/mol) |
| --- | --- | --- |
| 1 | C5 on C4 axial; C9 on C4 equatorial; C14 on C15 equatorial; C3 on C4 axial; C15 on C4 equatorial; C10 on C9 equatorial | 0.00 |
| 2 | C5 on C4 axial; C9 on C4 equatorial; C14 on C15 equatorial; C3 on C4 axial; C15 on C4 equatorial; C10 on C9 equatorial | 3.35 |
| 3 | C5 on C4 axial; C9 on C4 equatorial; C14 on C15 equatorial; C3 on C4 axial; C15 on C4 equatorial; C10 on C9 equatorial | 3.51 |
| 4 | C5 on C4 axial; C9 on C4 equatorial; C14 on C15 equatorial; C3 on C4 axial; C15 on C4 equatorial; C10 on C9 equatorial | 5.40 |
| 5 | differs in other angles | 7.59 |